# Tautomeric equilibria, computed (isolated molecules, 298.15 K, machine-learned potential, ±3 kJ/mol)

{"tautomer_a": "CSc1cccc(C(=O)OC=[N+]([O-])O)c1", "tautomer_b": "CSc1cccc(C(=O)OC[N+](=O)[O-])c1", "delta_h_a_to_b_kj_per_mol": -65.2, "delta_g_a_to_b_kj_per_mol": -61.7}
{"tautomer_a": "Cc1cccc(C(=O)OC=C(O)O)c1", "tautomer_b": "Cc1cccc(C(=O)OCC(=O)O)c1", "delta_h_a_to_b_kj_per_mol": -101.5, "delta_g_a_to_b_kj_per_mol": -102.5}
{"tautomer_a": "Cc1cccc(C(=O)OC=C(N)O)c1", "tautomer_b": "Cc1cccc(C(=O)OCC(N)=O)c1", "delta_h_a_to_b_kj_per_mol": -101.9, "delta_g_a_to_b_kj_per_mol": -99.2}
{"tautomer_a": "Cc1cccc(C(=O)OCC(=N)O)c1", "tautomer_b": "Cc1cccc(C(=O)OCC(N)=O)c1", "delta_h_a_to_b_kj_per_mol": -48.4, "delta_g_a_to_b_kj_per_mol": -48.0}
{"tautomer_a": "Cc1cccc(C(=O)OC=CO)c1", "tautomer_b": "Cc1cccc(C(=O)OCC=O)c1", "delta_h_a_to_b_kj_per_mol": -27.7, "delta_g_a_to_b_kj_per_mol": -28.0}